## Computed dissociation curves (gas phase, molecules kept rigid in the shapes that they have in contact, zero with the same shapes far apart, ±0.4 kJ/mol)

### OCC#CCl and CC(C)=O (acetone), H···O

distance (Å): energy (kJ/mol)
- 1.47: -16.9
- 1.67: -35.8
- 1.87: -39.9
- 2.07: -37.7
- 2.27: -33.3
- 2.57: -26.1
- 2.87: -20.0
- 3.37: -12.7
- 3.87: -8.2
- 4.87: -3.6
- 5.87: -1.7
- 7.87: -0.6

### C=C[C@@H](O)SC and Nc1ccccc1 (aniline), H···N

- 1.54: -16.6
- 1.74: -36.4
- 1.94: -40.8
- 2.14: -38.3
- 2.34: -33.3
- 2.64: -25.3
- 2.94: -18.5
- 3.44: -10.8
- 3.94: -6.3
- 4.94: -2.5
- 5.94: -1.1
- 7.94: -0.3

### NC=O (formamide) and CBr (bromomethane), H···Br

- 2.23: -10.1
- 2.43: -22.0
- 2.63: -24.7
- 2.83: -23.2
- 3.03: -20.4
- 3.33: -15.7
- 3.63: -11.9
- 4.13: -7.5
- 4.63: -4.9
- 5.63: -2.4
- 6.63: -1.3
- 8.63: -0.6

### C1=CCCC1 and Oc1ccccc1 (phenol), C···C

- 3.21: -7.7
- 3.41: -15.0
- 3.61: -16.7
- 3.81: -15.7
- 4.01: -13.8
- 4.31: -10.5
- 4.61: -7.7
- 5.11: -4.5
- 5.61: -2.6
- 6.61: -0.9
- 7.61: -0.4
- 9.61: -0.1

### CP(C)CO and CNC (dimethylamine), H···N

- 1.47: -15.0
- 1.67: -37.2
- 1.87: -42.1
- 2.07: -39.5
- 2.27: -34.3
- 2.57: -26.0
- 2.87: -19.1
- 3.37: -11.4
- 3.87: -7.0
- 4.87: -3.1
- 5.87: -1.5
- 7.87: -0.5

### O=C(F)CCF and CNC(C)=O (N-methylacetamide), C···O

- 2.53: -22.9
- 2.73: -34.6
- 2.93: -37.4
- 3.13: -35.8
- 3.33: -32.4
- 3.63: -26.5
- 3.93: -21.1
- 4.43: -14.5
- 4.93: -10.1
- 5.93: -5.4
- 6.93: -3.2
- 8.93: -1.4